Enthalpies of isomers (computed, isolated molecules, 298.15 K)

C14H21N3O (±0.03 eV)

isomer,enthalpy above the lowest of these (eV)
NCc1ccccc1NC(=O)NC1CCCCC1,0.000
C[C@@H](c1ccc(C(N)=O)cc1)[C@]1(CN)CCCN1,0.574
NCc1cc(NCC(=O)C2CCCCC2)ccn1,1.000
N[C@@]12CCC[C@@H]1C[C@H](OCc1cnccn1)CC2,1.583
O[C@@H]([C@H]1Cc2nc[nH]c2CN1)[C@@]12CCCC[C@@H]1C2,1.832
c1cnn(C[C@@H]2CC[C@@H]3CCO[C@@]34N[C@H]4CC2)c1,2.935

C6H9NO2 (±0.018 eV)

isomer,enthalpy above the lowest of these (eV)
CC(=O)[C@@H]1CNC(=O)C1,0.000
C=C[C@@H]1CC(=O)N(O)C1,2.194

C8H13F3 (±0.009 eV)

isomer,enthalpy above the lowest of these (eV)
CC[C@@H]1CC[C@@H](C(F)(F)F)C1,0.000
CC[C@@H]1CC[C@H](C(F)(F)F)C1,0.001

C3H7ClF2Si (±0.014 eV)

isomer,enthalpy above the lowest of these (eV)
FC(F)C[C@@H]([SiH3])Cl,0.000
FC(F)[SiH2]CCCl,0.150

C8H13NO3 (±0.01 eV)

isomer,enthalpy above the lowest of these (eV)
CC(=O)O[C@@H]1C(=O)N[C@H]1C(C)C,0.000
CC(=O)O[C@@H]1C(=O)N[C@@H]1C(C)C,0.022

C16H31N (±0.012 eV)

isomer,enthalpy above the lowest of these (eV)
CC(C)[C@@]12CCC[C@@H]1CC[C@H](C(C)(C)C)NC2,0.000
CC(C)[C@@]12CCC[C@@H]1CC[C@@H](C(C)(C)C)NC2,0.036
CC(C)[C@@]12CCC[C@H]1CC[C@@H](C(C)(C)C)NC2,0.168
CC(C)[C@@]12CCC[C@H]1CC[C@H](C(C)(C)C)NC2,0.236

C9H12O (±0.009 eV)

isomer,enthalpy above the lowest of these (eV)
C=C[C@@H]1CCC=C1[C@H]1CO1,0.000
C=C[C@@H]1CCC=C1[C@@H]1CO1,0.005

C11H18N4S (±0.03 eV)

isomer,enthalpy above the lowest of these (eV)
Sc1ncnn1CC[C@@H]1CCC[C@H]2NC[C@@H]12,0.000
CN(c1cccc(NN)c1)[C@@]1(C)NCCS1,0.385